# Vibrations (computed, gas phase, harmonic)

## C[C@@H](c1ccncc1)[C@]12CCCC[C@H]1NCCNC2, C16H25N3

Vibrational wavenumbers, cm⁻¹: 40, 69, 79, 103, 145, 172, 177, 191, 228, 238, 248, 264, 308, 315, 347, 360, 382, 391, 395, 413, 439, 474, 506, 523, 544, 580, 603, 627, 669, 682, 732, 765, 784, 796, 818, 835, 846, 865, 881, 898, 912, 949, 959, 983, 985, 992, 998, 1004, 1010, 1021, 1053, 1063, 1076, 1087, 1096, 1102, 1106, 1117, 1142, 1147, 1170, 1183, 1194, 1220, 1228, 1245, 1254, 1268, 1278, 1294, 1300, 1304, 1325, 1339, 1345, 1351, 1362, 1375, 1378, 1384, 1389, 1393, 1399, 1408, 1412, 1427, 1447, 1487, 1489, 1493, 1499, 1500, 1506, 1508, 1509, 1512, 1518, 1528, 1532, 1602, 1645, 2985, 2997, 3012, 3019, 3020, 3029, 3031, 3032, 3046, 3052, 3060, 3069, 3074, 3076, 3081, 3087, 3094, 3116, 3141, 3165, 3167, 3194, 3200, 3526, 3565
Zero-point energy: 10.810 eV
Entropy at 298.15 K (vibrations below 60 cm^-1 counted as 60): 532.5 J/(mol K)
Rotational constants (GHz): 0.549, 0.309, 0.282

## CN(C)c1nc(NC(=O)Nc2nnno2)cnc1S, C8H10N8O2S

Vibrational wavenumbers, cm⁻¹: 22, 37, 61, 66, 78, 94, 124, 139, 160, 189, 217, 247, 257, 274, 292, 307, 320, 357, 372, 375, 426, 451, 502, 529, 536, 556, 602, 663, 666, 681, 689, 705, 754, 776, 797, 822, 846, 915, 918, 933, 1001, 1014, 1038, 1069, 1082, 1115, 1125, 1144, 1175, 1182, 1243, 1255, 1269, 1282, 1324, 1355, 1434, 1445, 1450, 1459, 1486, 1489, 1502, 1508, 1532, 1536, 1582, 1594, 1627, 1643, 1798, 2711, 2993, 3011, 3098, 3101, 3153, 3155, 3260, 3471, 3632
Zero-point energy: 5.647 eV
Entropy at 298.15 K (vibrations below 60 cm^-1 counted as 60): 568.3 J/(mol K)
Rotational constants (GHz): 0.718, 0.162, 0.134

## NC[C@@H]1CCC[C@@]2(CCO)CC[C@H](O)C[C@H]12, C13H25NO2

Vibrational wavenumbers, cm⁻¹: 64, 78, 88, 106, 117, 156, 171, 192, 246, 250, 256, 264, 274, 288, 305, 314, 333, 358, 374, 419, 424, 470, 486, 503, 519, 568, 604, 692, 730, 775, 802, 813, 844, 870, 871, 896, 918, 963, 964, 976, 994, 1019, 1035, 1046, 1052, 1068, 1090, 1094, 1097, 1109, 1115, 1117, 1129, 1135, 1153, 1174, 1195, 1220, 1227, 1228, 1265, 1280, 1289, 1300, 1310, 1314, 1331, 1346, 1352, 1354, 1368, 1370, 1374, 1384, 1385, 1395, 1397, 1407, 1408, 1430, 1437, 1446, 1484, 1488, 1494, 1495, 1504, 1507, 1514, 1522, 1528, 1658, 2958, 2973, 2986, 3007, 3009, 3012, 3018, 3022, 3022, 3034, 3042, 3055, 3063, 3075, 3075, 3080, 3089, 3092, 3093, 3101, 3119, 3499, 3586, 3839, 3840
Zero-point energy: 10.258 eV
Entropy at 298.15 K (vibrations below 60 cm^-1 counted as 60): 527.6 J/(mol K)
Rotational constants (GHz): 0.548, 0.439, 0.337

## C/N=C(\CC(C)C)S(C)(=O)=O, C7H15NO2S

Vibrational wavenumbers, cm⁻¹: 5, 44, 67, 88, 128, 180, 189, 207, 236, 251, 267, 297, 312, 343, 369, 375, 410, 427, 507, 539, 625, 694, 801, 837, 893, 938, 954, 970, 975, 980, 1002, 1098, 1123, 1144, 1155, 1167, 1202, 1214, 1274, 1313, 1350, 1357, 1378, 1387, 1409, 1424, 1437, 1449, 1460, 1478, 1493, 1496, 1500, 1511, 1512, 1519, 1722, 3024, 3027, 3039, 3054, 3064, 3071, 3098, 3101, 3108, 3115, 3117, 3118, 3128, 3174, 3201
Zero-point energy: 6.008 eV
Entropy at 298.15 K (vibrations below 60 cm^-1 counted as 60): 483.3 J/(mol K)
Rotational constants (GHz): 1.277, 0.744, 0.581

## C#Cc1cc(-c2ccccc2)nc(NC(C)=O)n1, C14H11N3O

Vibrational wavenumbers, cm⁻¹: 33, 38, 58, 84, 91, 98, 138, 193, 201, 211, 244, 270, 332, 352, 366, 409, 437, 478, 500, 524, 566, 614, 626, 650, 661, 666, 675, 701, 704, 710, 753, 786, 807, 837, 860, 875, 895, 946, 994, 997, 1012, 1018, 1034, 1049, 1065, 1068, 1098, 1122, 1175, 1201, 1220, 1238, 1309, 1321, 1349, 1365, 1387, 1418, 1456, 1477, 1482, 1482, 1527, 1546, 1589, 1620, 1636, 1652, 1764, 2176, 3072, 3149, 3179, 3184, 3191, 3200, 3209, 3217, 3236, 3461, 3602
Zero-point energy: 6.009 eV
Entropy at 298.15 K (vibrations below 60 cm^-1 counted as 60): 528.7 J/(mol K)
Rotational constants (GHz): 0.663, 0.244, 0.180